## Computed reaction energies (gas phase, 298.15 K, from a machine-learned potential, ±0.03 eV)

reaction: ΔH (eV)
C=CCC1CC1CF + chlorine, ClCl ⇌ C=CCC1CC1(Cl)CF + hydrogen chloride, Cl: -1.228
C=CCC1CC1CF + 1,3-butadiene, C=CC=C ⇌ FCC1CC1CC1CC=CCC1: -1.704